Calculated conformers (gas phase, atoms numbered as in the SMILES, hydrogens last, from a machine-learned potential, ±0.1 kcal/mol):

O[C@]12C[C@H]3[C@@H](NCN[C@H]3F)NC[C@@H]1CCO2:

{"conformer": "1", "shape": "H17-O1-C2-C3 -34°; C3 on C4 equatorial; N11 on C5 equatorial; F10 on C9 axial", "delta_e_kcal_per_mol": 0.00}
{"conformer": "2", "shape": "H17-O1-C2-C3 -31°; C3 on C4 equatorial; N11 on C5 equatorial; F10 on C9 axial", "delta_e_kcal_per_mol": 2.12}
{"conformer": "3", "shape": "H17-O1-C2-C3 -36°; C3 on C4 equatorial; N11 on C5 equatorial; F10 on C9 axial", "delta_e_kcal_per_mol": 6.20}

O[C@]12C[C@H]3[C@@H](NCN[C@@H]3F)NC[C@H]1CCO2:

{"conformer": "1", "shape": "H17-O1-C2-C3 -66°; C3 on C4 equatorial; N11 on C5 equatorial; F10 on C9 equatorial", "delta_e_kcal_per_mol": 0.00}
{"conformer": "2", "shape": "H17-O1-C2-C3 -70°", "delta_e_kcal_per_mol": 2.58}
{"conformer": "3", "shape": "H17-O1-C2-C3 -58°", "delta_e_kcal_per_mol": 3.11}
{"conformer": "4", "shape": "H17-O1-C2-C3 -60°", "delta_e_kcal_per_mol": 3.26}

O[C@]12CCC[C@@H](C(F)F)[C@H]1CNCC2:

{"conformer": "1", "shape": "H15-O1-C2-C3 -176°; C5-C6-C7-F8 -63°", "delta_e_kcal_per_mol": 0.00}
{"conformer": "2", "shape": "H15-O1-C2-C3 43°; C5-C6-C7-F8 -179°", "delta_e_kcal_per_mol": 0.59}
{"conformer": "3", "shape": "H15-O1-C2-C3 -176°; C5-C6-C7-F8 180°", "delta_e_kcal_per_mol": 0.66}
{"conformer": "4", "shape": "H15-O1-C2-C3 -56°; C5-C6-C7-F8 -69°", "delta_e_kcal_per_mol": 1.29}
{"conformer": "5", "shape": "H15-O1-C2-C3 60°; C5-C6-C7-F8 47°", "delta_e_kcal_per_mol": 2.32}

O[C@]12CCC[C@H](/C=N/c3nc4nccnc4[nH]3)[C@@H]1C2:

{"conformer": "1", "shape": "H20-O1-C2-C3 156°; C5-C6-C7-N8 -103°; C7-N8-C9-N10 6°; hydrogen bond O1-H···N8 1.94 Å", "delta_e_kcal_per_mol": 0.00}
{"conformer": "2", "shape": "H20-O1-C2-C3 -102°; C5-C6-C7-N8 29°; C7-N8-C9-N10 10°", "delta_e_kcal_per_mol": 0.17}
{"conformer": "3", "shape": "H20-O1-C2-C3 -95°; C5-C6-C7-N8 126°; C7-N8-C9-N10 2°", "delta_e_kcal_per_mol": 0.58}

O[C@]12CCC[C@H](CO[C@@H]3CCC[C@@H]4CCCC[C@@H]43)[C@@H]1CCS2:

{"conformer": "1", "shape": "H23-O1-C2-C3 -89°; C5-C6-C7-O8 57°; C6-C7-O8-C9 87°; C7-O8-C9-C10 -154°", "delta_e_kcal_per_mol": 0.00}
{"conformer": "2", "shape": "H23-O1-C2-C3 -85°; C5-C6-C7-O8 -63°; C6-C7-O8-C9 172°; C7-O8-C9-C10 -85°", "delta_e_kcal_per_mol": 1.41}
{"conformer": "3", "shape": "H23-O1-C2-C3 133°; C5-C6-C7-O8 -68°; C6-C7-O8-C9 156°; C7-O8-C9-C10 -170°; hydrogen bond O1-H···O8 1.83 Å", "delta_e_kcal_per_mol": 2.99}
{"conformer": "4", "shape": "H23-O1-C2-C3 -114°; C5-C6-C7-O8 172°; C6-C7-O8-C9 179°; C7-O8-C9-C10 -75°", "delta_e_kcal_per_mol": 4.03}
{"conformer": "5", "shape": "H23-O1-C2-C3 77°; C5-C6-C7-O8 -60°; C6-C7-O8-C9 161°; C7-O8-C9-C10 -111°; hydrogen bond O1-H···O8 1.77 Å", "delta_e_kcal_per_mol": 4.99}

O[C@]12CCC[C@@H](CO[C@H]3CCC[C@@H]4CCCC[C@H]43)[C@H]1CCS2:

{"conformer": "1", "shape": "H23-O1-C2-C3 -165°; C5-C6-C7-O8 -178°; C6-C7-O8-C9 166°; C7-O8-C9-C10 68°", "delta_e_kcal_per_mol": 0.00}
{"conformer": "2", "shape": "H23-O1-C2-C3 -160°; C5-C6-C7-O8 -60°; C6-C7-O8-C9 167°; C7-O8-C9-C10 71°", "delta_e_kcal_per_mol": 0.88}
{"conformer": "3", "shape": "H23-O1-C2-C3 -159°; C5-C6-C7-O8 -60°; C6-C7-O8-C9 -75°; C7-O8-C9-C10 110°", "delta_e_kcal_per_mol": 2.21}
{"conformer": "4", "shape": "H23-O1-C2-C3 53°; C5-C6-C7-O8 -176°; C6-C7-O8-C9 -179°; C7-O8-C9-C10 80°", "delta_e_kcal_per_mol": 2.91}
{"conformer": "5", "shape": "H23-O1-C2-C3 -170°; C5-C6-C7-O8 -63°; C6-C7-O8-C9 176°; C7-O8-C9-C10 85°", "delta_e_kcal_per_mol": 3.02}